Bonds broken and formed (computed, isolated molecules, 298.15 K, bond dissociation enthalpies in kJ/mol, from a machine-learned potential, ±2 kJ/mol)

N#CC1C=CCOO1 + ClCl (chlorine) → Cl (hydrogen chloride) + N#CC1(Cl)C=CCOO1
Broken: H-C in N#CC1C=CCOO1 326.6, Cl-Cl in ClCl (chlorine) 242.0
Formed: H-Cl in Cl (hydrogen chloride) 431.1, C-Cl in N#CC1(Cl)C=CCOO1 246.1
ΔH = 568.6 - 677.2 = -108.6 kJ/mol

NCC1C=CCOO1 + [H][H] (hydrogen) → CC1C=CCOO1 + N (ammonia)
Broken: C-N in NCC1C=CCOO1 368.0, H-H in [H][H] (hydrogen) 435.4
Formed: C-H in CC1C=CCOO1 433.2, N-H in N (ammonia) 448.6
ΔH = 803.4 - 881.8 = -78.4 kJ/mol